Tautomeric equilibria (computed, gas phase, 298.15 K, machine-learned potential, ±2 kJ/mol)

tautomer A: tautomer B, ΔH (A to B) (kJ/mol), ΔG (A to B) (kJ/mol)
- Cc1ccc(C(O)C(O)C=O)cc1: C=C1C=CC(C(O)C(O)C=O)C=C1, 119, 122
- Cc1ccc(C(O)C(O)C=O)cc1: C=C1C=CC(C(O)C(O)=CO)C=C1, 143, 146
- Cc1ccc(C(O)C(O)C=O)cc1: Cc1ccc(C(O)=C(O)CO)cc1, 21, 21
- Cc1ccc(C(O)C(O)C=O)cc1: C=c1ccc(=C(O)C(O)CO)cc1, 102, 105